Relaxed molecules, computed positions (Å). Atoms in the order of the SMILES, hydrogens last

**CC(=O)Cc1cccc(CF)c1**

{"atoms": ["C", "C", "O", "C", "C", "C", "C", "C", "C", "C", "F", "C", "H", "H", "H", "H", "H", "H", "H", "H", "H", "H", "H"],
 "positions": [[1.208, -2.277, -1.843], [0.659, -2.422, -0.449], [-0.229, -3.2, -0.178], [1.251, -1.507, 0.609], [0.649, -0.127, 0.48], [1.421, 0.971, 0.106], [0.838, 2.225, -0.027], [-0.522, 2.398, 0.208], [-1.301, 1.308, 0.577], [-2.771, 1.45, 0.851], [-3.202, 2.741, 0.611], [-0.715, 0.052, 0.707], [1.225, -1.226, -2.131], [2.238, -2.635, -1.861], [0.61, -2.852, -2.543], [1.024, -1.934, 1.583], [2.333, -1.446, 0.486], [2.481, 0.843, -0.073], [1.445, 3.072, -0.312], [-0.979, 3.371, 0.107], [-2.995, 1.217, 1.892], [-3.351, 0.784, 0.21], [-1.319, -0.804, 0.985]]}

**NC1CCC1**

{"atoms": ["N", "C", "C", "C", "C", "H", "H", "H", "H", "H", "H", "H", "H", "H"],
 "positions": [[1.697, 0.562, -0.848], [0.501, 0.553, -0.038], [-0.9, 0.213, -0.609], [-1.196, -0.513, 0.721], [0.329, -0.619, 0.941], [1.713, 1.362, -1.467], [1.733, -0.266, -1.429], [0.45, 1.496, 0.508], [-1.55, 1.031, -0.916], [-0.806, -0.501, -1.429], [-1.653, 0.16, 1.445], [-1.77, -1.434, 0.68], [0.722, -1.534, 0.494], [0.728, -0.512, 1.947]]}

**CO[C@@](C)(O)C[C@@H]1CO1**

{"atoms": ["C", "O", "C", "C", "O", "C", "C", "C", "O", "H", "H", "H", "H", "H", "H", "H", "H", "H", "H", "H", "H"],
 "positions": [[-1.359, -1.93, 0.128], [-0.986, -0.562, 0.141], [0.379, -0.321, 0.453], [0.746, -0.886, 1.813], [1.23, -0.934, -0.474], [0.539, 1.199, 0.443], [0.34, 1.911, -0.872], [-0.656, 1.57, -1.884], [0.732, 1.228, -2.077], [-0.627, -2.531, -0.409], [-2.316, -1.984, -0.384], [-1.481, -2.32, 1.141], [1.752, -0.57, 2.079], [0.045, -0.538, 2.57], [0.735, -1.973, 1.781], [1.172, -0.416, -1.291], [-0.154, 1.626, 1.17], [1.55, 1.415, 0.79], [0.675, 2.944, -0.858], [-1.306, 0.727, -1.71], [-1.01, 2.344, -2.552]]}

**C/C=C/F**

{"atoms": ["C", "C", "C", "F", "H", "H", "H", "H", "H"],
 "positions": [[0.931, 0.154, -0.68], [-0.026, 0.289, 0.461], [-1.154, -0.4, 0.527], [-2.005, -0.268, 1.56], [1.906, -0.185, -0.331], [0.566, -0.561, -1.415], [1.078, 1.11, -1.181], [0.205, 0.973, 1.266], [-1.502, -1.113, -0.206]]}

**Oc1ccnc(Cc2ccccc2)n1**

{"atoms": ["O", "C", "C", "C", "N", "C", "C", "C", "C", "C", "C", "C", "C", "N", "H", "H", "H", "H", "H", "H", "H", "H", "H", "H"],
 "positions": [[0.003, 0.627, -4.0], [0.633, 0.806, -2.831], [2.023, 0.717, -2.785], [2.587, 0.921, -1.546], [1.869, 1.186, -0.444], [0.551, 1.241, -0.61], [-0.291, 1.471, 0.613], [-0.674, 0.151, 1.238], [-1.925, -0.413, 1.001], [-2.262, -1.647, 1.548], [-1.346, -2.331, 2.337], [-0.092, -1.777, 2.577], [0.242, -0.544, 2.029], [-0.106, 1.065, -1.766], [-0.939, 0.724, -3.816], [2.604, 0.505, -3.669], [3.66, 0.876, -1.416], [-1.186, 2.019, 0.327], [0.286, 2.065, 1.319], [-2.638, 0.117, 0.383], [-3.238, -2.071, 1.357], [-1.606, -3.289, 2.764], [0.625, -2.304, 3.19], [1.22, -0.116, 2.203]]}

**C=C/C=C(/C=O)C(=O)c1ccc(OC)cc1**

{"atoms": ["C", "C", "C", "C", "C", "O", "C", "O", "C", "C", "C", "C", "O", "C", "C", "C", "H", "H", "H", "H", "H", "H", "H", "H", "H", "H", "H", "H"],
 "positions": [[-2.949, -1.778, -1.626], [-2.299, -0.698, -1.169], [-1.995, 0.42, -2.036], [-1.367, 1.567, -1.705], [-1.265, 2.64, -2.734], [-1.53, 2.471, -3.903], [-0.898, 1.949, -0.342], [-1.244, 3.035, 0.098], [0.001, 1.056, 0.424], [0.173, 1.29, 1.796], [1.026, 0.504, 2.54], [1.746, -0.526, 1.92], [2.563, -1.236, 2.732], [3.323, -2.273, 2.136], [1.597, -0.761, 0.555], [0.719, 0.029, -0.18], [-3.185, -2.609, -0.978], [-3.259, -1.844, -2.66], [-2.0, -0.649, -0.131], [-2.351, 0.357, -3.061], [-0.923, 3.615, -2.359], [-0.378, 2.099, 2.255], [1.163, 0.664, 3.598], [3.994, -1.878, 1.372], [3.906, -2.712, 2.939], [2.675, -3.033, 1.698], [2.151, -1.542, 0.058], [0.607, -0.156, -1.239]]}